Conformers (computed, isolated molecules, atoms numbered as in the SMILES, hydrogens last, ±0.4 kJ/mol)

Nc1cc([N+](=O)[O-])ccc1Oc1ccnnc1:

| conformer | shape | ΔE (kJ/mol) |
| --- | --- | --- |
| 1 | H18-N1-C2-C3 -23°; C3-C4-N5-O6 1°; C9-C10-O11-C12 -95°; C10-O11-C12-C13 -2° | 0.00 |
| 2 | H18-N1-C2-C3 165°; C3-C4-N5-O6 179°; C9-C10-O11-C12 -78°; C10-O11-C12-C13 -8° | 3.00 |
| 3 | H18-N1-C2-C3 -157°; C3-C4-N5-O6 2°; C9-C10-O11-C12 -87°; C10-O11-C12-C13 174° | 3.26 |
| 4 | H18-N1-C2-C3 -25°; C3-C4-N5-O6 -179°; C9-C10-O11-C12 -64°; C10-O11-C12-C13 163° | 3.90 |
| 5 | H18-N1-C2-C3 26°; C3-C4-N5-O6 178°; C9-C10-O11-C12 -96°; C10-O11-C12-C13 -180° | 5.26 |

CS(=O)(=O)CC(=O)OC(=O)COC(F)(F)F:

| conformer | shape | ΔE (kJ/mol) |
| --- | --- | --- |
| 1 | C1-S2-C5-C6 -61°; S2-C5-C6-O7 107°; C5-C6-O8-C9 -31°; C6-O8-C9-O10 -27°; O8-C9-C11-O12 170° | 0.00 |
| 2 | C1-S2-C5-C6 -62°; S2-C5-C6-O7 107°; C5-C6-O8-C9 -29°; C6-O8-C9-O10 -28°; O8-C9-C11-O12 167° | 0.81 |
| 3 | C1-S2-C5-C6 -60°; S2-C5-C6-O7 108°; C5-C6-O8-C9 -31°; C6-O8-C9-O10 -26°; O8-C9-C11-O12 171° | 1.61 |
| 4 | C1-S2-C5-C6 176°; S2-C5-C6-O7 -120°; C5-C6-O8-C9 44°; C6-O8-C9-O10 19°; O8-C9-C11-O12 -171° | 5.50 |
| 5 | C1-S2-C5-C6 -79°; S2-C5-C6-O7 -121°; C5-C6-O8-C9 -176°; C6-O8-C9-O10 -134°; O8-C9-C11-O12 26° | 6.00 |

CC(C)(C)COC(=S)Cc1ccc(N)cc1:

| conformer | shape | ΔE (kJ/mol) |
| --- | --- | --- |
| 1 | C1-C2-C5-O6 -60°; C2-C5-O6-C7 -173°; C5-O6-C7-S8 -3°; O6-C7-C9-C10 -67°; C7-C9-C10-C11 -81° | 0.00 |
| 2 | C1-C2-C5-O6 -180°; C2-C5-O6-C7 -174°; C5-O6-C7-S8 -3°; O6-C7-C9-C10 -71°; C7-C9-C10-C11 -79° | 0.00 |
| 3 | C1-C2-C5-O6 180°; C2-C5-O6-C7 -170°; C5-O6-C7-S8 -4°; O6-C7-C9-C10 -63°; C7-C9-C10-C11 -76° | 0.17 |
| 4 | C1-C2-C5-O6 62°; C2-C5-O6-C7 -110°; C5-O6-C7-S8 -7°; O6-C7-C9-C10 -75°; C7-C9-C10-C11 -80° | 0.67 |
| 5 | C1-C2-C5-O6 62°; C2-C5-O6-C7 -159°; C5-O6-C7-S8 -6°; O6-C7-C9-C10 -56°; C7-C9-C10-C11 -74° | 0.91 |

C[C@H]1CCCCNC1:

| conformer | shape | ΔE (kJ/mol) |
| --- | --- | --- |
| 1 | differs in other angles | 0.00 |
| 2 | differs in other angles | 0.02 |
| 3 | differs in other angles | 5.18 |
| 4 | differs in other angles | 8.33 |
| 5 | differs in other angles | 15.24 |

CC(C)C(=O)C(=O)c1cccs1:

| conformer | shape | ΔE (kJ/mol) |
| --- | --- | --- |
| 1 | C1-C2-C4-O5 10°; C2-C4-C6-O7 30°; C4-C6-C8-C9 1° | 0.00 |
| 2 | C1-C2-C4-O5 106°; C2-C4-C6-O7 -11°; C4-C6-C8-C9 -178° | 0.46 |
| 3 | C1-C2-C4-O5 -139°; C2-C4-C6-O7 40°; C4-C6-C8-C9 2° | 7.29 |

C=Cc1sc(S(C)(=O)=O)c2ccnnc12:

| conformer | shape | ΔE (kJ/mol) |
| --- | --- | --- |
| 1 | C1-C2-C3-S4 0°; S4-C5-S6-C7 -92° | 0.00 |
| 2 | C1-C2-C3-S4 -180°; S4-C5-S6-C7 -94° | 1.33 |